Reaction enthalpies from bond strengths, computed (isolated molecules, 298.15 K, bond dissociation enthalpies in kJ/mol, ±3 kJ/mol)

NCC1C=CCCC1c1ccc([N+](=O)[O-])cc1 + [H][H] → O=[NH+][O-] + NCC1C=CCCC1c1ccccc1
Broken: N-C in NCC1C=CCCC1c1ccc([N+](=O)[O-])cc1 312.5, H-H in [H][H] 435.4
Formed: N-H in O=[NH+][O-] 294.5, C-H in NCC1C=CCCC1c1ccccc1 471.8
ΔH = 747.9 - 766.3 = -18.4 kJ/mol

NC(CO)C(=O)NCc1ccccc1 + OO → NC(O)CO + O=C(O)NCc1ccccc1
Broken: C-C in NC(CO)C(=O)NCc1ccccc1 356.4, O-O in OO 209.5
Formed: C-O in NC(O)CO 397.5, C-O in O=C(O)NCc1ccccc1 457.1
ΔH = 565.9 - 854.6 = -288.7 kJ/mol

CN(C)N1CCN(Cc2ccccc2)CC1 + Br → Brc1ccccc1 + CN1CCN(N(C)C)CC1
Broken: C-C in CN(C)N1CCN(Cc2ccccc2)CC1 400.2, Br-H in Br 364.7
Formed: C-Br in Brc1ccccc1 343.3, C-H in CN1CCN(N(C)C)CC1 388.8
ΔH = 764.9 - 732.1 = 32.8 kJ/mol

CCc1cscc1CC + OO → O + CCc1cscc1CCO
Broken: H-C in CCc1cscc1CC 423.4, O-O in OO 209.5
Formed: H-O in O 496.4, C-O in CCc1cscc1CCO 399.2
ΔH = 632.9 - 895.6 = -262.7 kJ/mol